Heats of reaction, calculated (isolated molecules, 298.15 K, ±0.03 eV):

reaction: ΔH (eV)
C#CCCCOS(C)(=O)=O + C (methane) = C#CCC (ethylacetylene) + CCOS(C)(=O)=O: 0.147